# Geometry (computed, gas phase, Å, at the energy minimum)

47
C16H29NO
H -4.10 0.32 0.16
C -1.46 1.00 1.46
H 3.62 0.43 -0.22
H 1.44 2.40 -1.05
C -1.27 -4.10 -1.46
C 2.39 2.61 0.96
H 2.73 -1.77 -1.21
H 2.01 -0.89 0.81
C -3.69 0.02 1.12
H 3.81 1.78 -1.32
C -2.19 -0.30 0.99
C 2.64 0.18 -2.13
H -1.92 -1.14 1.62
H -1.86 -4.48 -2.29
C 1.03 -0.53 0.48
H -0.80 1.43 -0.54
C -0.44 1.56 0.48
C 0.75 -1.07 -0.91
C 3.09 1.05 -0.96
H -0.36 2.64 0.65
C 1.69 1.56 1.86
H -4.60 1.84 1.99
C 2.01 -1.16 -1.76
H 0.07 -2.97 -2.72
H 2.40 0.85 2.29
H 1.78 -1.70 -2.68
H 0.30 -0.97 1.17
O 0.16 -2.36 -0.74
H 1.05 1.94 2.65
H 0.02 -0.42 -1.42
H 3.46 2.72 1.09
H -2.70 2.50 0.85
H -0.53 -4.85 -1.19
H -0.97 0.80 2.41
C 0.98 0.99 0.61
H -1.92 -3.93 -0.61
H -1.92 -0.56 -0.03
H 3.50 -0.03 -2.77
H -4.27 -0.82 1.49
H 1.94 0.75 -2.75
C 1.96 1.81 -0.29
C -0.58 -2.81 -1.85
H 1.92 3.59 1.02
N -2.51 2.00 1.72
H -3.60 0.90 3.10
C -3.70 1.23 2.07
H -1.32 -2.05 -2.14
SMILES: CCO[C@@H]1CCC[C@@H]2CC[C@]2(C[C@@H]2CCCN2)C1

22
C9H7NO5
H -0.92 1.73 -1.86
N 0.38 3.33 -2.18
O -3.01 -0.78 1.39
O 0.86 4.29 -1.61
H 0.13 -3.10 1.89
C 0.32 -2.22 1.29
H 2.77 -0.64 -0.44
H -0.44 2.64 -0.40
C -0.10 2.22 -1.34
C 0.76 0.05 -0.27
C -0.50 -0.19 0.26
C -2.09 -1.53 1.58
O 2.14 1.45 -1.58
H -1.34 0.47 0.10
C 1.05 1.24 -1.11
C 1.80 -0.85 -0.02
C -0.72 -1.33 1.04
H 2.39 -2.67 0.95
H -3.11 -2.69 2.62
O -2.20 -2.65 2.32
C 1.58 -1.98 0.76
O 0.27 3.20 -3.39
SMILES: O=C(O)c1cccc(C(=O)C[N+](=O)[O-])c1

38
C17H15F3N2O
H 0.53 -1.28 -1.70
H 0.10 5.22 -2.29
C -2.31 1.30 1.26
C 0.07 4.33 -1.68
C -1.12 2.83 -0.20
H -3.17 3.07 0.43
C -1.22 -0.80 2.16
H 2.06 -4.37 0.68
N 1.46 -3.69 0.26
H -0.21 -1.20 2.27
F 3.19 -0.64 -1.70
H 0.88 0.24 0.79
F 4.95 -1.88 -1.53
C 0.04 2.02 -0.09
H -1.90 -1.27 -0.55
C 1.76 -2.81 -0.71
H -3.21 1.02 1.79
H -2.42 -2.94 -0.32
C 1.21 2.39 -0.80
H 2.09 1.76 -0.72
C -2.12 -1.85 1.51
C 3.74 -1.67 -1.06
C 1.22 3.52 -1.58
C -1.75 -2.16 0.06
C -1.08 3.99 -1.01
H 2.12 3.79 -2.12
O 3.03 -2.81 -1.24
C -0.01 0.85 0.71
H -1.96 4.61 -1.08
H -1.59 -0.59 3.17
C 0.64 -2.08 -0.99
C -1.15 0.48 1.37
H -3.16 -1.52 1.54
N 0.17 -3.58 0.65
C -2.29 2.44 0.50
F 3.82 -1.34 0.23
C -0.33 -2.60 -0.10
H -2.06 -2.77 2.10
SMILES: FC(F)(F)Oc1cc(CCCc2ccc3ccccc3c2)n[nH]1

27
C12H14Si
C 2.64 1.85 -2.05
C 0.31 1.38 -2.45
H 3.57 2.29 -2.36
H 1.28 0.09 0.52
H 1.08 -1.05 2.58
Si -0.17 -1.67 3.06
C 0.21 0.71 -1.23
C -1.55 -1.40 1.79
H -2.17 0.61 2.49
C 1.51 1.95 -2.86
H -2.43 -1.88 2.22
C -1.19 -2.06 0.50
H -0.57 1.46 -3.08
H -1.82 0.30 -1.58
H -0.56 -1.05 4.35
H 3.42 1.10 -0.19
H 0.04 -3.11 3.26
C -1.60 0.73 0.48
C -1.81 0.07 1.62
H -0.70 -1.95 -1.53
H -1.79 1.80 0.44
C -1.10 0.09 -0.79
C 2.55 1.18 -0.83
C 1.35 0.61 -0.43
H 1.57 2.47 -3.80
H -1.08 -3.14 0.51
C -0.98 -1.40 -0.64
SMILES: [SiH3][C@H]1C=C[C@@H](c2ccccc2)C=C1

27
C12H14Si
H 3.34 4.03 -0.56
H -3.13 -3.99 -0.80
C 0.06 -1.09 -0.93
C 2.76 3.13 -0.37
H 1.07 -1.11 0.94
H -3.22 -1.01 -0.80
Si -2.78 -3.12 0.35
C 1.45 3.04 -0.84
C -0.78 -0.10 1.20
H -1.37 -1.95 -2.19
H -2.84 -0.22 1.53
C 0.44 -0.43 0.37
C -2.33 -1.39 -0.28
C 2.57 0.93 0.58
H -0.31 1.81 -0.96
C 0.71 1.89 -0.60
H 1.01 3.85 -1.39
H 0.85 -1.21 -1.65
C 1.26 0.82 0.12
H 4.33 2.15 0.71
H -3.94 -3.04 1.26
H -1.62 -3.68 1.06
C -1.18 -1.49 -1.22
H 3.00 0.11 1.14
C 3.31 2.08 0.34
C -2.02 -0.51 0.89
H -0.62 0.52 2.07
SMILES: [SiH3][C@H]1C=C[C@H](c2ccccc2)C=C1